A distorted molecule: computed positions (Å), displacements from the relaxed shape (Å), forces (eV/Å, ±0.009) and work on the way back, half of force times distance (eV); atoms in the order of the SMILES, hydrogens last

# CC(C)(C)[C@@H](C=O)/C=C/Cl

{"atoms": ["C", "C", "C", "C", "C", "C", "O", "C", "C", "Cl", "H", "H", "H", "H", "H", "H", "H", "H", "H", "H", "H", "H", "H"],
 "positions": [[1.095, 1.281, 0.552], [0.532, 0.294, -0.396], [1.448, -0.882, -0.518], [0.502, 0.967, -1.787], [-0.903, -0.092, 0.073], [-1.59, -0.885, -1.054], [-1.609, -2.085, -1.133], [-0.947, -0.861, 1.329], [-1.361, -0.32, 2.467], [-1.347, -1.16, 3.945], [2.096, 1.59, 0.295], [0.487, 2.204, 0.589], [1.132, 0.891, 1.579], [1.567, -1.368, 0.5], [2.404, -0.614, -0.861], [1.011, -1.697, -1.127], [1.452, 1.37, -2.077], [-0.225, 1.842, -1.795], [0.17, 0.227, -2.613], [-1.484, 0.839, 0.147], [-2.073, -0.247, -1.884], [-0.655, -1.903, 1.318], [-1.656, 0.724, 2.51]],
 "displacements": [[0.008, -0.033, -0.017], [0.006, -0.01, 0.031], [0.008, 0.035, -0.03], [0.042, 0.008, 0.021], [0.012, 0.007, 0.044], [0.007, 0.01, 0.011], [-0.001, 0.017, -0.016], [-0.009, 0.004, 0.013], [-0.025, -0.008, 0.011], [0.017, 0.012, -0.009], [0.004, -0.022, 0.027], [0.02, -0.007, -0.018], [-0.011, -0.003, 0.006], [-0.018, -0.014, 0.0], [-0.014, 0.006, 0.008], [-0.027, -0.009, 0.019], [0.011, 0.018, -0.002], [0.023, 0.052, 0.024], [0.0, -0.021, -0.03], [-0.009, 0.005, 0.001], [0.01, 0.054, -0.026], [-0.02, 0.0, 0.025], [0.011, 0.012, -0.034]],
 "forces": [[-0.132, 1.195, 1.619], [-0.129, 0.386, -1.476], [-1.358, -2.519, 1.979], [-2.418, -0.284, -1.019], [-0.468, -0.048, -1.409], [-0.273, 0.888, -0.725], [0.001, -0.065, 0.089], [-0.008, -0.373, 0.503], [0.185, 0.605, -0.502], [-0.126, -0.211, 0.518], [0.369, -0.044, -0.235], [0.147, -0.35, -0.048], [0.005, 0.04, -0.26], [0.114, 0.568, -0.969], [1.194, 0.387, -0.577], [0.326, 0.561, -0.03], [0.625, 0.024, 0.046], [0.715, -1.021, -0.041], [0.531, 1.181, 1.267], [0.216, -0.088, 0.188], [0.498, -0.65, 0.966], [0.06, 0.003, -0.116], [-0.072, -0.185, 0.234]],
 "work": [[0.034], [0.025], [0.079], [0.063], [0.034], [0.001], [0.001], [-0.003], [0.007], [0.005], [0.002], [-0.003], [0.001], [0.005], [0.01], [0.007], [-0.004], [0.019], [0.031], [0.001], [0.028], [0.002], [0.005]]}

Sum of the work: 0.351 eV. Energy above the relaxed shape: 0.357 eV